Conformers of CP(C)[C@H]1C[C@H](NS(=O)(=O)c2cnsn2)CN1 (computed, gas phase, atoms numbered as in the SMILES, hydrogens last, ±0.1 kcal/mol)

{"conformer": "1", "shape": "C1-P2-C4-C5 170°; C5-C6-N7-S8 137°; C6-N7-S8-O9 -178°; N7-S8-C11-C12 116°", "relative_energy_kcal_per_mol": 0.00}
{"conformer": "2", "shape": "C1-P2-C4-C5 -76°; C5-C6-N7-S8 -176°; C6-N7-S8-O9 -168°; N7-S8-C11-C12 -142°", "relative_energy_kcal_per_mol": 0.15}
{"conformer": "3", "shape": "C1-P2-C4-C5 69°; C5-C6-N7-S8 85°; C6-N7-S8-O9 -156°; N7-S8-C11-C12 120°", "relative_energy_kcal_per_mol": 0.55}
{"conformer": "4", "shape": "C1-P2-C4-C5 167°; C5-C6-N7-S8 86°; C6-N7-S8-O9 -50°; N7-S8-C11-C12 -141°", "relative_energy_kcal_per_mol": 0.79}
{"conformer": "5", "shape": "C1-P2-C4-C5 80°; C5-C6-N7-S8 85°; C6-N7-S8-O9 47°; N7-S8-C11-C12 121°", "relative_energy_kcal_per_mol": 1.58}